Bond lengths and angles of CC(=O)Oc1ccc(C=[N+]=[N-])cc1, computed (gas phase, atoms numbered as in the SMILES, hydrogens last)

bond: length (Å)
- C1-C2: 1.498
- C2=O3: 1.198
- C2-O4: 1.364
- O4-C5: 1.393
- C5:C6: 1.384
- C6:C7: 1.388
- C7:C8: 1.398
- C8-C9: 1.453
- C9=N10: 1.300
- N10=N11: 1.139
- C8:C12: 1.400
- C12:C13: 1.386
- C13:C5: 1.386

angle: value (degrees)
- C1-C2-O3: 126.3
- C1-C2-O4: 109.9
- O3-C2-O4: 123.8
- C2-O4-C5: 117.3
- O4-C5-C6: 117.9
- O4-C5-C13: 121.0
- C6-C5-C13: 121.0
- C5-C6-C7: 119.6
- C6-C7-C8: 120.5
- C7-C8-C9: 122.4
- C7-C8-C12: 118.7
- C9-C8-C12: 118.9
- C8-C9-N10: 120.2
- C9-N10-N11: 177.5